Bond dissociation enthalpies, computed (isolated molecules, 298.15 K, some bonds left out, ±0.5 kcal/mol):

CN(C)c1cncc(F)c1:

bond	radicals formed	bond dissociation enthalpy (kcal/mol)
C-N	methyl radical, [CH3] + C[N]c1cncc(F)c1	70.7
C-H	[CH2]N(C)c1cncc(F)c1 + hydrogen atom, [H]	90.5
C-N	C[N]C + Fc1c[c]cnc1	95.4
C-H	CN(C)c1[c]ncc(F)c1 + hydrogen atom, [H]	105.3
C-H	CN(C)c1cn[c]c(F)c1 + hydrogen atom, [H]	109.1
C-H	CN(C)c1[c]c(F)cnc1 + hydrogen atom, [H]	113.8
C-F	CN(C)c1c[c]cnc1 + fluorine atom, [F]	125.5

(4-methoxyphenyl)oxirane, COc1ccc(C2CO2)cc1:

bond	radicals formed	bond dissociation enthalpy (kcal/mol)
C-O	methyl radical, [CH3] + [O]c1ccc(C2CO2)cc1	64.1
C-H	COc1ccc([C]2CO2)cc1 + hydrogen atom, [H]	97.4
C-H	[CH2]Oc1ccc(C2CO2)cc1 + hydrogen atom, [H]	97.6
C-O	methoxy radical, C[O] + [c]1ccc(C2CO2)cc1	101.9
C-H	COc1ccc(C2[CH]O2)cc1 + hydrogen atom, [H]	103.3
C-C	COc1cc[c]cc1 + [CH]1CO1	110.6
C-H	COc1[c]cc(C2CO2)cc1 + hydrogen atom, [H]	112.5
C-H	COc1c[c]c(C2CO2)cc1 + hydrogen atom, [H]	113.5

Nc1ccc(C(=O)Nc2ccncc2)c(N)c1F:

bond	radicals formed	bond dissociation enthalpy (kcal/mol)
C-N	Nc1ccc([C]=O)c(N)c1F + [NH]c1ccncc1	85.3
N-H	[NH]c1c(C(=O)Nc2ccncc2)ccc(N)c1F + hydrogen atom, [H]	89.9
N-H	[NH]c1ccc(C(=O)Nc2ccncc2)c(N)c1F + hydrogen atom, [H]	93.1
N-H	Nc1ccc(C(=O)[N]c2ccncc2)c(N)c1F + hydrogen atom, [H]	98.0
C-H	Nc1ccc(C(=O)Nc2c[c]ncc2)c(N)c1F + hydrogen atom, [H]	107.4
C-C	Nc1[c]ccc(N)c1F + O=[C]Nc1ccncc1	107.5
C-N	Nc1ccc(C(=O)Nc2ccncc2)[c]c1F + amino radical, [NH2]	107.5
C-N	[NH]C(=O)c1ccc(N)c(F)c1N + [c]1ccncc1	107.6
C-N	amino radical, [NH2] + Nc1c(F)[c]ccc1C(=O)Nc1ccncc1	107.7
C-H	Nc1c[c]c(C(=O)Nc2ccncc2)c(N)c1F + hydrogen atom, [H]	110.0
C-H	Nc1ccc(C(=O)Nc2[c]cncc2)c(N)c1F + hydrogen atom, [H]	113.4
C-H	Nc1[c]cc(C(=O)Nc2ccncc2)c(N)c1F + hydrogen atom, [H]	114.9
C-F	Nc1[c]c(N)c(C(=O)Nc2ccncc2)cc1 + fluorine atom, [F]	126.9

ON=COc1ccccc1:

bond	radicals formed	bond dissociation enthalpy (kcal/mol)
N-O	hydroxyl radical, [OH] + [N]=COc1ccccc1	62.9
C-O	[O]C=NO + phenyl radical, [c]1ccccc1	72.4
C-O	[CH]=NO + phenoxy radical, [O]c1ccccc1	75.2
O-H	[O]N=COc1ccccc1 + hydrogen atom, [H]	87.9
C-H	ON=[C]Oc1ccccc1 + hydrogen atom, [H]	107.4
C-H	ON=COc1c[c]ccc1 + hydrogen atom, [H]	112.9
C-H	ON=COc1[c]cccc1 + hydrogen atom, [H]	113.1
C-H	ON=COc1cc[c]cc1 + hydrogen atom, [H]	113.6

CC(=O)c1cc(C(C)C)[nH]n1:

bond	radicals formed	bond dissociation enthalpy (kcal/mol)
C-C	C[CH]c1cc(C(C)=O)n[nH]1 + methyl radical, [CH3]	77.0
C-H	C[C](C)c1cc(C(C)=O)n[nH]1 + hydrogen atom, [H]	85.8
C-C	methyl radical, [CH3] + CC(C)c1cc([C]=O)n[nH]1	87.4
C-H	[CH2]C(=O)c1cc(C(C)C)[nH]n1 + hydrogen atom, [H]	95.9
C-H	[CH2]C(C)c1cc(C(C)=O)n[nH]1 + hydrogen atom, [H]	101.6
C-C	acetyl radical, C[C]=O + CC(C)c1c[c]n[nH]1	104.2
N-H	CC(=O)C1=N[N]C(C(C)C)=C1 + hydrogen atom, [H]	105.8
C-C	CC(=O)c1c[c][nH]n1 + isopropyl radical, C[CH]C	109.2
C-H	CC(=O)c1[c]c(C(C)C)[nH]n1 + hydrogen atom, [H]	121.7

COc1cccc(C(=O)NC[N+](=O)[O-])c1:

bond	radicals formed	bond dissociation enthalpy (kcal/mol)
C-N	[CH2]NC(=O)c1cccc(OC)c1 + O=[N+][O-]	55.1
C-O	methyl radical, [CH3] + [O]c1cccc(C(=O)NC[N+](=O)[O-])c1	67.1
C-H	COc1cccc(C(=O)N[CH][N+](=O)[O-])c1 + hydrogen atom, [H]	87.4
C-N	COc1cccc(C([NH])=O)c1 + [CH2][N+](=O)[O-]	95.7
C-N	COc1cccc([C]=O)c1 + [NH]C[N+](=O)[O-]	95.9
C-H	[CH2]Oc1cccc(C(=O)NC[N+](=O)[O-])c1 + hydrogen atom, [H]	98.5
C-O	methoxy radical, C[O] + O=C(NC[N+](=O)[O-])c1c[c]ccc1	103.1
C-C	COc1c[c]ccc1 + O=[C]NC[N+](=O)[O-]	104.5
N-H	COc1cccc(C(=O)[N]C[N+](=O)[O-])c1 + hydrogen atom, [H]	109.8
C-H	COc1cc[c]c(C(=O)NC[N+](=O)[O-])c1 + hydrogen atom, [H]	112.1
C-H	COc1[c]c(C(=O)NC[N+](=O)[O-])ccc1 + hydrogen atom, [H]	112.2
C-H	COc1c[c]cc(C(=O)NC[N+](=O)[O-])c1 + hydrogen atom, [H]	113.1
C-H	COc1[c]ccc(C(=O)NC[N+](=O)[O-])c1 + hydrogen atom, [H]	113.6

C1CC2NCCC2N1:

bond	radicals formed	bond dissociation enthalpy (kcal/mol)
C-H	[CH]1CC2NCCC2N1 + hydrogen atom, [H]	90.7
N-H	C1CC2NCCC2[N]1 + hydrogen atom, [H]	92.5
C-H	C1CC2NCC[C]2N1 + hydrogen atom, [H]	92.8
C-H	[CH]1CNC2CCNC12 + hydrogen atom, [H]	99.4

NCC(O)=CC(=O)CS:

bond	radicals formed	bond dissociation enthalpy (kcal/mol)
C-S	[CH2]C(=O)C=C(O)CN + sulfanyl radical, [SH]	67.6
C-N	amino radical, [NH2] + [CH2]C(O)=CC(=O)CS	73.9
C-H	N[CH]C(O)=CC(=O)CS + hydrogen atom, [H]	75.5
C-H	NCC(O)=CC(=O)[CH]S + hydrogen atom, [H]	80.6
C-C	NCC(O)=C[C]=O + [CH2]S	80.9
S-H	NCC(O)=CC(=O)C[S] + hydrogen atom, [H]	87.6
O-H	NCC([O])=CC(=O)CS + hydrogen atom, [H]	94.7
N-H	[NH]CC(O)=CC(=O)CS + hydrogen atom, [H]	101.1
C-C	[CH]=C(O)CN + O=[C]CS	108.7
C-H	NCC(O)=[C]C(=O)CS + hydrogen atom, [H]	116.2
C-O	NC[C]=CC(=O)CS + hydroxyl radical, [OH]	120.4